Bond lengths and angles, calculated (isolated molecules, atoms numbered as in the SMILES, hydrogens last)

C[C@H]1C[C@H]2C[C@@](C)(CC(C)(C)c3ncns3)[C@H]2C1

bond: length (Å)
C1-C2: 1.517
C2-C3: 1.535
C3-C4: 1.533
C4-C5: 1.548
C5-C6: 1.552
C6-C7: 1.524
C6-C8: 1.525
C8-C9: 1.541
C9-C10: 1.537
C9-C11: 1.527
C9-C12: 1.507
C12:N13: 1.311
N13:C14: 1.363
C14:N15: 1.312
N15:S16: 1.649
C6-C17: 1.564
C17-C18: 1.529
C18-C2: 1.531
C17-C4: 1.558
S16:C12: 1.718

angle: value (degrees)
C1-C2-C3: 114.3
C1-C2-C18: 114.4
C3-C2-C18: 102.9
C2-C3-C4: 104.6
C3-C4-C5: 118.7
C3-C4-C17: 107.7
C5-C4-C17: 88.3
C4-C5-C6: 90.0
C5-C6-C7: 109.3
C5-C6-C8: 113.4
C5-C6-C17: 87.9
C7-C6-C8: 113.2
C7-C6-C17: 109.4
C8-C6-C17: 120.7

C[C@H]1C[C@H]2C[C@H](/C=N/OC#N)[C@H](P(C)C)[C@H]2CC[C@@]1(Br)[N+](=O)[O-]

bond: length (Å)
C1-C2: 1.526
C2-C3: 1.536
C3-C4: 1.531
C4-C5: 1.544
C5-C6: 1.553
C6-C7: 1.495
C7=N8: 1.271
N8-O9: 1.465
O9-C10: 1.296
C10#N11: 1.160
C6-C12: 1.546
C12-P13: 1.856
P13-C14: 1.837
P13-C15: 1.840
C12-C16: 1.537
C16-C17: 1.527
C17-C18: 1.528
C18-C19: 1.522
C19-Br20: 1.942
C19-N21: 1.538
N21=O22: 1.211
N21-O23: 1.225
C19-C2: 1.543
C16-C4: 1.539

angle: value (degrees)
C1-C2-C3: 111.4
C1-C2-C19: 111.7
C3-C2-C19: 113.6
C2-C3-C4: 114.3
C3-C4-C5: 110.8
C3-C4-C16: 115.3
C5-C4-C16: 103.7
C4-C5-C6: 107.1
C5-C6-C7: 109.9
C5-C6-C12: 104.4
C7-C6-C12: 112.0
C6-C7-N8: 118.3
C7-N8-O9: 107.7
N8-O9-C10: 109.2

C[C@H]1C[C@H]2C[C@@H](/C=N\OC#N)[C@H](P(C)C)[C@@H]2CC[C@@]1(Br)[N+](=O)[O-]

bond: length (Å)
C1-C2: 1.527
C2-C3: 1.537
C3-C4: 1.521
C4-C5: 1.523
C5-C6: 1.546
C6-C7: 1.488
C7=N8: 1.274
N8-O9: 1.467
O9-C10: 1.297
C10#N11: 1.160
C6-C12: 1.567
C12-P13: 1.862
P13-C14: 1.839
P13-C15: 1.839
C12-C16: 1.543
C16-C17: 1.522
C17-C18: 1.530
C18-C19: 1.525
C19-Br20: 1.943
C19-N21: 1.539
N21=O22: 1.224
N21-O23: 1.211
C19-C2: 1.545
C16-C4: 1.526

angle: value (degrees)
C1-C2-C3: 111.7
C1-C2-C19: 111.5
C3-C2-C19: 114.5
C2-C3-C4: 112.3
C3-C4-C5: 115.5
C3-C4-C16: 116.3
C5-C4-C16: 101.0
C4-C5-C6: 103.3
C5-C6-C7: 111.6
C5-C6-C12: 105.7
C7-C6-C12: 111.3
C6-C7-N8: 130.5
C7-N8-O9: 109.2
N8-O9-C10: 108.8

C[C@H]1C[C@@H]2C[C@H](/C=N/OC#N)[C@H](P(C)C)[C@H]2CC[C@]1(Br)[N+](=O)[O-]

bond: length (Å)
C1-C2: 1.528
C2-C3: 1.537
C3-C4: 1.525
C4-C5: 1.524
C5-C6: 1.529
C6-C7: 1.488
C7=N8: 1.271
N8-O9: 1.466
O9-C10: 1.297
C10#N11: 1.159
C6-C12: 1.557
C12-P13: 1.859
P13-C14: 1.837
P13-C15: 1.839
C12-C16: 1.556
C16-C17: 1.524
C17-C18: 1.522
C18-C19: 1.529
C19-Br20: 1.934
C19-N21: 1.547
N21=O22: 1.223
N21-O23: 1.211
C19-C2: 1.540
C16-C4: 1.534

angle: value (degrees)
C1-C2-C3: 107.6
C1-C2-C19: 112.3
C3-C2-C19: 115.5
C2-C3-C4: 119.6
C3-C4-C5: 113.2
C3-C4-C16: 116.4
C5-C4-C16: 103.7
C4-C5-C6: 102.5
C5-C6-C7: 112.2
C5-C6-C12: 103.8
C7-C6-C12: 115.5
C6-C7-N8: 118.6
C7-N8-O9: 107.6
N8-O9-C10: 109.2

C[C@H]1C[C@H]2C[C@H](N(C)CNO)[C@H]21

bond: length (Å)
C1-C2: 1.513
C2-C3: 1.551
C3-C4: 1.553
C4-C5: 1.533
C5-C6: 1.546
C6-N7: 1.453
N7-C8: 1.455
N7-C9: 1.461
C9-N10: 1.446
N10-O11: 1.425
C6-C12: 1.553
C12-C2: 1.539
C12-C4: 1.564

angle: value (degrees)
C1-C2-C3: 119.6
C1-C2-C12: 120.7
C3-C2-C12: 88.8
C2-C3-C4: 90.0
C3-C4-C5: 114.9
C3-C4-C12: 87.9
C5-C4-C12: 90.2
C4-C5-C6: 89.2
C5-C6-N7: 115.7
C5-C6-C12: 90.1
N7-C6-C12: 114.7
C6-N7-C8: 110.4
C6-N7-C9: 111.8
C8-N7-C9: 111.4

C[C@H]1C[C@H]2C[C@](N)([N+](=O)[O-])[C@]2(Cl)[C@@H]1C(F)F

bond: length (Å)
C1-C2: 1.520
C2-C3: 1.568
C3-C4: 1.512
C4-C5: 1.546
C5-C6: 1.552
C6-N7: 1.416
C6-N8: 1.519
N8=O9: 1.225
N8-O10: 1.214
C6-C11: 1.602
C11-Cl12: 1.816
C11-C13: 1.532
C13-C14: 1.512
C14-F15: 1.361
C14-F16: 1.362
C13-C2: 1.583
C11-C4: 1.509

angle: value (degrees)
C1-C2-C3: 112.8
C1-C2-C13: 112.3
C3-C2-C13: 108.3
C2-C3-C4: 99.8
C3-C4-C5: 141.5
C3-C4-C11: 104.0
C5-C4-C11: 90.1
C4-C5-C6: 86.9
C5-C6-N7: 118.6
C5-C6-N8: 112.4
C5-C6-C11: 86.5
N7-C6-N8: 104.9
N7-C6-C11: 124.9
N8-C6-C11: 108.8